**Bond dissociation enthalpy by substituent (calculated, isolated molecules, 298.15 K, machine-learned potential, ±2 kJ/mol)**

substituent: molecule, product, bond dissociation enthalpy (kJ/mol)
tert-butyl: CNc1cccc(C(C)(C)C)c1, C[N]c1cccc(C(C)(C)C)c1 + [H], 368.0
methylthio: CNc1cccc(SC)c1, C[N]c1cccc(SC)c1 + [H], 368.4
methoxy: CNc1cccc(OC)c1, C[N]c1cccc(OC)c1 + [H], 369.0
ethyl: CCc1cccc(NC)c1, CCc1cccc([N]C)c1 + [H], 369.2
phenyl: CNc1cccc(-c2ccccc2)c1, C[N]c1cccc(-c2ccccc2)c1 + [H], 370.4
hydroxymethyl: CNc1cccc(CO)c1, C[N]c1cccc(CO)c1 + [H], 370.6
benzyl: CNc1cccc(Cc2ccccc2)c1, C[N]c1cccc(Cc2ccccc2)c1 + [H], 370.8
acetamido: CNc1cccc(NC(C)=O)c1, C[N]c1cccc(NC(C)=O)c1 + [H], 372.0
carbamoyl: CNc1cccc(C(N)=O)c1, C[N]c1cccc(C(N)=O)c1 + [H], 372.9
acetyl: CNc1cccc(C(C)=O)c1, C[N]c1cccc(C(C)=O)c1 + [H], 373.0
chloro: CNc1cccc(Cl)c1, C[N]c1cccc(Cl)c1 + [H], 373.1
nitro: CNc1cccc([N+](=O)[O-])c1, C[N]c1cccc([N+](=O)[O-])c1 + [H], 377.8

dimethylamino: CN(C)C(CN)CC(C)(C)C, CN(C)C([CH]N)CC(C)(C)C + [H], 375.5
4-nitrophenyl: CC(C)(C)CC(CN)c1ccc([N+](=O)[O-])cc1, CC(C)(C)CC([CH]N)c1ccc([N+](=O)[O-])cc1 + [H], 384.4
formyl: CC(C)(C)CC(C=O)CN, CC(C)(C)CC([CH]N)C=O + [H], 384.7
H: CC(C)(C)CCCN, CC(C)(C)CC[CH]N + [H], 385.7
amino: CC(C)(C)CC(N)CN, CC(C)(C)CC(N)[CH]N + [H], 386.1
hydroxy: CC(C)(C)CC(O)CN, CC(C)(C)CC(O)[CH]N + [H], 393.8

phenyl: c1ccc(-c2ccc(-c3ccccc3)nc2)cc1, [c]1nc(-c2ccccc2)ccc1-c1ccccc1 + [H], 444.2
ethyl: CCc1ccc(-c2ccccc2)cn1, CCc1ccc(-c2ccccc2)[c]n1 + [H], 444.3
aminomethyl: NCc1ccc(-c2ccccc2)cn1, NCc1ccc(-c2ccccc2)[c]n1 + [H], 445.3
ethynyl: C#Cc1ccc(-c2ccccc2)cn1, C#Cc1ccc(-c2ccccc2)[c]n1 + [H], 446.0
methoxycarbonyl: COC(=O)c1ccc(-c2ccccc2)cn1, COC(=O)c1ccc(-c2ccccc2)[c]n1 + [H], 446.3
mercapto: Sc1ccc(-c2ccccc2)cn1, Sc1ccc(-c2ccccc2)[c]n1 + [H], 448.8
methoxy: COc1ccc(-c2ccccc2)cn1, COc1ccc(-c2ccccc2)[c]n1 + [H], 449.8
chloro: Clc1ccc(-c2ccccc2)cn1, Clc1ccc(-c2ccccc2)[c]n1 + [H], 450.7
acetoxy: CC(=O)Oc1ccc(-c2ccccc2)cn1, CC(=O)Oc1ccc(-c2ccccc2)[c]n1 + [H], 450.9
methylsulfonyl: CS(=O)(=O)c1ccc(-c2ccccc2)cn1, CS(=O)(=O)c1ccc(-c2ccccc2)[c]n1 + [H], 451.7
fluoro: Fc1ccc(-c2ccccc2)cn1, Fc1ccc(-c2ccccc2)[c]n1 + [H], 452.9
carboxy: O=C(O)c1ccc(-c2ccccc2)cn1, O=C(O)c1ccc(-c2ccccc2)[c]n1 + [H], 454.0